**Electron affinities of radicals (computed, gas phase, 298.15 K, machine-learned potential, ±0.6 kcal/mol)**

radical                    anion                       electron affinity (kcal/mol)
CC(OC(F)(F)F)c1cnnnc1[N]O  CC(OC(F)(F)F)c1cnnnc1[N-]O  68.7
CC(OC(F)(F)F)c1cnnnc1N[O]  CC(OC(F)(F)F)c1cnnnc1N[O-]  56.5